**Computed reaction enthalpies from bond strengths (isolated molecules, 298.15 K, bond dissociation enthalpies in kcal/mol, machine-learned potential, ±0.6 kcal/mol)**

CC(C)(C)CC=CCS(C)(=O)=O + Cl (hydrogen chloride) -> CC(C)(C)Cl + CC=CCS(C)(=O)=O; broken C-C in CC(C)(C)CC=CCS(C)(=O)=O 72.4, Cl-H in Cl (hydrogen chloride) 103.0; formed C-Cl in CC(C)(C)Cl 85.4, C-H in CC=CCS(C)(=O)=O 87.3; ΔH 175.4 - 172.7 = 2.7 kcal/mol

O=C(CC1CO1)C(O)c1ccc([N+](=O)[O-])cc1 + CCl (chloromethane) -> C (methane) + O=C(CC1OC1Cl)C(O)c1ccc([N+](=O)[O-])cc1; broken H-C in O=C(CC1CO1)C(O)c1ccc([N+](=O)[O-])cc1 104.5, C-Cl in CCl (chloromethane) 83.6; formed H-C in C (methane) 104.7, C-Cl in O=C(CC1OC1Cl)C(O)c1ccc([N+](=O)[O-])cc1 89.3; ΔH 188.1 - 194.0 = -5.9 kcal/mol